## Vibrations of O=C(C[N+](=O)[O-])OCF, C3H4FNO4, calculated (isolated molecules, harmonic)

Harmonic vibrations (cm^-1): 34, 53, 80, 102, 158, 289, 355, 461, 523, 585, 624, 713, 784, 924, 962, 1017, 1071, 1104, 1192, 1209, 1219, 1319, 1379, 1412, 1455, 1464, 1524, 1630, 1852, 3111, 3115, 3186, 3190
Zero-point energy: 2.362 eV
Entropy at 298.15 K (vibrations below 60 cm^-1 counted as 60): 396.2 J/(mol K)
Rotational constants (GHz): 4.640, 0.779, 0.765